**Effects of one substituent, computed (isolated molecules, 298.15 K, ±0.03 eV)**

Bond dissociation enthalpy

substituent	molecule	product	bond dissociation enthalpy (eV)
4-fluorophenyl	O=Cc1ccc(-c2ccc(F)cc2)o1	O=Cc1[c]cc(-c2ccc(F)cc2)o1 + [H]	5.220
methoxycarbonyl	COC(=O)c1ccc(C=O)o1	COC(=O)c1c[c]c(C=O)o1 + [H]	5.264
H	O=Cc1ccco1	O=Cc1[c]cco1 + [H]	5.241
4-chlorophenyl	O=Cc1ccc(-c2ccc(Cl)cc2)o1	O=Cc1[c]cc(-c2ccc(Cl)cc2)o1 + [H]	5.223
cyanomethyl	N#CCc1ccc(C=O)o1	N#CCc1c[c]c(C=O)o1 + [H]	5.225

Imine formation with methylamine with CN

substituent	molecule	product	reaction enthalpy (eV)
4-fluorophenyl	NCCC(CC=O)c1ccc(F)cc1	CN=CCC(CCN)c1ccc(F)cc1 + O	-0.202
H	NCCCCC=O	CN=CCCCCN + O	-0.194
acetamido	CC(=O)NC(CC=O)CCN	CN=CCC(CCN)NC(C)=O + O	-0.203
trifluoromethyl	NCCC(CC=O)C(F)(F)F	CN=CCC(CCN)C(F)(F)F + O	-0.213
dihydroxyboryl	NCCC(CC=O)B(O)O	CN=CCC(CCN)B(O)O + O	-0.232

Oxime formation with NO

substituent	molecule	product	reaction enthalpy (eV)
4-methylphenyl	C=C(C)CC(C=O)c1ccc(C)cc1	C=C(C)CC(C=NO)c1ccc(C)cc1 + O	-0.538
cyclopropyl	C=C(C)CC(C=O)C1CC1	C=C(C)CC(C=NO)C1CC1 + O	-0.588
trifluoromethoxy	C=C(C)CC(C=O)OC(F)(F)F	C=C(C)CC(C=NO)OC(F)(F)F + O	-0.593
H	C=C(C)CCC=O	C=C(C)CCC=NO + O	-0.549
4-pyridyl	C=C(C)CC(C=O)c1ccncc1	C=C(C)CC(C=NO)c1ccncc1 + O	-0.557